**Enthalpies of isomers (calculated, isolated molecules, 298.15 K)**

C8H12O4S2 (±0.2 kcal/mol)

isomer	ΔH relative to the lowest isomer listed (kcal/mol)
C=C[C@@H](S/C=C\OC(C)=O)S(C)(=O)=O	0.0
C=C[C@@H](S/C=C/OC(C)=O)S(C)(=O)=O	0.1

C11H12N6O2 (±0.3 kcal/mol)

isomer	ΔH relative to the lowest isomer listed (kcal/mol)
NC(=O)c1c(CCO)cccc1/N=N/c1nnc[nH]1	0.0
NC(=O)c1c(CCO)cccc1/N=N\c1nnc[nH]1	6.7

C10H16 (±0.2 kcal/mol)

isomer	ΔH relative to the lowest isomer listed (kcal/mol)
C=C[C@@H]1CCC[C@@H]1C1CC1	1.1
C=C[C@@H]1CCC[C@H]1C1CC1	0.0

C14H19N5O4S (±0.3 kcal/mol)

isomer	ΔH relative to the lowest isomer listed (kcal/mol)
C[C@@H]1C[C@@](/C=N\O)(/C=N/O)C[C@H](OC(=O)c2cc(CN)cnn2)S1	5.5
C[C@@H]1CC(/C=N/O)(/C=N/O)C[C@@H](OC(=O)c2cc(CN)cnn2)S1	0.0
C[C@@H]1CC(/C=N\O)(/C=N\O)C[C@H](OC(=O)c2cc(CN)cnn2)S1	5.8
C[C@@H]1CC(/C=N\O)(/C=N\O)C[C@@H](OC(=O)c2cc(CN)cnn2)S1	4.9

C4H8O3Si (±0.4 kcal/mol)

isomer	ΔH relative to the lowest isomer listed (kcal/mol)
O=C(O)[C@@H](O)/C=C/[SiH3]	16.7
O=CCOC(=O)C[SiH3]	16.3
CC(=O)[SiH2]CC(=O)O	0.0
COCC(=O)C(=O)[SiH3]	47.8
O=C1OC[C@@H](O)[C@H]1[SiH3]	11.2
CC(=O)OC(=O)C[SiH3]	0.2
O=C(O)/C=C/[C@@H](O)[SiH3]	19.2
O=C[SiH2]CCC(=O)O	8.5

C7H11F2N (±0.2 kcal/mol)

isomer	ΔH relative to the lowest isomer listed (kcal/mol)
FC(F)[C@@H]1C[N@@]1C1CCC1	0.0
FC(F)[C@@H]1C[N@]1C1CCC1	4.4

C10H10F2 (±0.5 kcal/mol)

isomer	ΔH relative to the lowest isomer listed (kcal/mol)
CC#C/C=C/C=C/C=C/C(F)F	0.0
C#CC/C=C/C=C/C=C/C(F)F	7.7

C16H28ClN2PS2 (±0.3 kcal/mol)

isomer	ΔH relative to the lowest isomer listed (kcal/mol)
CS[C@@H]1CC[C@@H]2C[C@@](S)(Cl)[C@@H](P(C)C)CCC[C@H]2CN1C#N	5.5
CS[C@@H]1CC[C@@H]2C[C@@](S)(Cl)[C@H](P(C)C)CCC[C@@H]2CN1C#N	0.0
CS[C@@H]1CC[C@@H]2C[C@@](S)(Cl)[C@H](P(C)C)CCC[C@H]2CN1C#N	3.3
CS[C@@H]1CC[C@@H]2C[C@](S)(Cl)[C@@H](P(C)C)CCC[C@H]2CN1C#N	2.3